# Electron affinities of radicals, calculated (isolated molecules, 298.15 K, ±1.9 kJ/mol)

radical            anion               electron affinity (kJ/mol)
FC(F)(F)CC([S])Cl  FC(F)(F)CC([S-])Cl  292.3